Computed bond lengths and angles (isolated molecules, atoms numbered as in the SMILES, hydrogens last):

O/N=C/[C@H]1C[C@]2(Cl)CCC[C@@H]12:

bond,length (Å)
O1-N2,1.405
N2=C3,1.272
C3-C4,1.492
C4-C5,1.573
C5-C6,1.549
C6-Cl7,1.814
C6-C8,1.514
C8-C9,1.575
C9-C10,1.575
C10-C11,1.513
C11-C4,1.557
C11-C6,1.512

angle,value (degrees)
O1-N2-C3,110.3
N2-C3-C4,119.6
C3-C4-C5,115.5
C3-C4-C11,117.9
C5-C4-C11,85.3
C4-C5-C6,87.7
C5-C6-Cl7,106.5
C5-C6-C8,138.5
C5-C6-C11,87.7
Cl7-C6-C8,106.7
Cl7-C6-C11,111.9
C8-C6-C11,102.1
C6-C8-C9,100.6
C8-C9-C10,108.8

O/N=C/[C@H]1C[C@@]2(Cl)CCC[C@@H]12:

bond,length (Å)
O1-N2,1.404
N2=C3,1.273
C3-C4,1.486
C4-C5,1.544
C5-C6,1.544
C6-Cl7,1.782
C6-C8,1.519
C8-C9,1.530
C9-C10,1.534
C10-C11,1.530
C11-C4,1.564
C11-C6,1.558

angle,value (degrees)
O1-N2-C3,110.5
N2-C3-C4,120.9
C3-C4-C5,119.0
C3-C4-C11,116.8
C5-C4-C11,90.2
C4-C5-C6,90.0
C5-C6-Cl7,113.3
C5-C6-C8,115.8
C5-C6-C11,90.4
Cl7-C6-C8,112.7
Cl7-C6-C11,115.5
C8-C6-C11,107.2
C6-C8-C9,103.0
C8-C9-C10,103.4

c1ccc2c3c(ccc2c1)CSCN3:

bond,length (Å)
C1:C2,1.409
C2:C3,1.374
C3:C4,1.416
C4:C5,1.434
C5:C6,1.382
C6:C7,1.419
C7:C8,1.365
C8:C9,1.418
C9:C10,1.415
C6-C11,1.507
C11-S12,1.805
S12-C13,1.818
C13-N14,1.436
C10:C1,1.371
C9:C4,1.416
N14-C5,1.405

angle,value (degrees)
C2-C1-C10,119.8
C1-C2-C3,120.4
C2-C3-C4,120.9
C3-C4-C5,121.8
C3-C4-C9,118.6
C5-C4-C9,119.5
C4-C5-C6,120.0
C4-C5-N14,116.8
C6-C5-N14,123.2
C5-C6-C7,119.2
C5-C6-C11,123.6
C7-C6-C11,117.2
C6-C7-C8,122.1
C7-C8-C9,119.9